Calculated acidities (gas phase, 298.15 K, ±0.03 eV)

CC(=O)Oc1cccc(C(=O)OCC2CC2)c1:

ion formed	atom	deprotonation enthalpy (eV)
[CH2-]C(=O)Oc1cccc(C(=O)OCC2CC2)c1	C	15.547

CN(C)CC(=O)CC(O)OC(F)(F)F:

ion formed	atom	deprotonation enthalpy (eV)
CN(C)[CH-]C(=O)CC(O)OC(F)(F)F	C	14.998